# Computed conformers (gas phase, atoms numbered as in the SMILES, hydrogens last, ±0.004 eV)

## O=C1CC[C@@H]1Oc1ccccc1

conformer  shape                               energy above the lowest (eV)
1          C4-C5-O6-C7 170°; C5-O6-C7-C8 21°   0.000
2          C4-C5-O6-C7 82°; C5-O6-C7-C8 -7°    0.025
3          C4-C5-O6-C7 -51°; C5-O6-C7-C8 103°  0.078

## O=C1CC[C@@H]1c1ccc(C(F)(F)F)cc1

conformer  shape                                 energy above the lowest (eV)
1          C4-C5-C6-C7 32°; C8-C9-C10-F11 89°    0.000
2          C4-C5-C6-C7 -77°; C8-C9-C10-F11 -94°  0.026

## O=C1CC[C@@H]1c1ccco1

conformer  shape              energy above the lowest (eV)
1          C4-C5-C6-C7 -108°  0.000
2          C4-C5-C6-C7 135°   0.010
3          C4-C5-C6-C7 -117°  0.022

## O=C1CC[C@@H]1c1cccs1

conformer  shape              energy above the lowest (eV)
1          C4-C5-C6-C7 -123°  0.000
2          C4-C5-C6-C7 147°   0.013
3          C4-C5-C6-C7 130°   0.015
4          C4-C5-C6-C7 119°   0.019
5          C4-C5-C6-C7 -124°  0.025

## C#C[C@@H]1CC[C@H](C#CC)C1=O

conformer  shape                    energy above the lowest (eV)
1          differs in other angles  0.000
2          differs in other angles  0.005

## C#C[C@@H]1CC[C@@H](C(=O)O)C1=O

conformer  shape                                                                 energy above the lowest (eV)
1          C5-C6-C7-O8 -21°; C6-C7-O9-H19 -11°; hydrogen bond O9-H···O11 1.87 Å  0.000
2          C5-C6-C7-O8 -17°; C6-C7-O9-H19 -12°; hydrogen bond O9-H···O11 1.91 Å  0.021
3          C5-C6-C7-O8 33°; C6-C7-O9-H19 -176°                                   0.022
4          C5-C6-C7-O8 24°; C6-C7-O9-H19 -176°                                   0.032
5          C5-C6-C7-O8 -121°; C6-C7-O9-H19 178°                                  0.056